Effects of one substituent (calculated, isolated molecules, 298.15 K, ±2 kJ/mol)

Bond dissociation enthalpy

| substituent | molecule | product | bond dissociation enthalpy (kJ/mol) |
| --- | --- | --- | --- |
| 2-hydroxyethyl | NCC(O)CCO | N[CH]C(O)CCO + [H] | 395.1 |
| fluoromethyl | NCC(O)CF | N[CH]C(O)CF + [H] | 387.0 |
| chloro | NCC(O)Cl | N[CH]C(O)Cl + [H] | 393.2 |
| 4-pyridyl | NCC(O)c1ccncc1 | N[CH]C(O)c1ccncc1 + [H] | 393.0 |
| mercapto | NCC(O)S | N[CH]C(O)S + [H] | 382.6 |
| hydroxymethyl | NCC(O)CO | N[CH]C(O)CO + [H] | 393.4 |
| benzyl | NCC(O)Cc1ccccc1 | N[CH]C(O)Cc1ccccc1 + [H] | 392.8 |
| H | NCCO (ethanolamine) | N[CH]CO + [H] | 391.3 |
| ethyl | CCC(O)CN | CCC(O)[CH]N + [H] | 391.8 |
| aminomethyl | NCC(O)CN | N[CH]C(O)CN + [H] | 385.2 |
| methoxycarbonyl | COC(=O)C(O)CN | COC(=O)C(O)[CH]N + [H] | 388.3 |

| substituent | molecule | product | bond dissociation enthalpy (kJ/mol) |
| --- | --- | --- | --- |
| vinyl | C=CCCCCOC(C)=O | [CH2]CCC=C + [CH2]OC(C)=O | 375.0 |
| hydroxymethyl | CC(=O)OCCCCCO | [CH2]OC(C)=O + [CH2]CCCO | 383.3 |
| mercapto | CC(=O)OCCCCS | [CH2]OC(C)=O + [CH2]CCS | 375.5 |
| carboxy | CC(=O)OCCCCC(=O)O | [CH2]OC(C)=O + [CH2]CCC(=O)O | 375.4 |
| methylthio | CSCCCCOC(C)=O | [CH2]CCSC + [CH2]OC(C)=O | 374.7 |
| nitro | CC(=O)OCCCC[N+](=O)[O-] | [CH2]OC(C)=O + [CH2]CC[N+](=O)[O-] | 379.9 |
| methylsulfonyl | CC(=O)OCCCCS(C)(=O)=O | [CH2]OC(C)=O + [CH2]CCS(C)(=O)=O | 379.0 |
| aminomethyl | CC(=O)OCCCCCN | [CH2]OC(C)=O + [CH2]CCCN | 374.1 |
| ethyl | CCCCCCOC(C)=O | [CH2]CCCC + [CH2]OC(C)=O | 374.3 |
| carbamoyl | CC(=O)OCCCCC(N)=O | [CH2]OC(C)=O + [CH2]CCC(N)=O | 384.3 |
| benzyl | CC(=O)OCCCCCc1ccccc1 | [CH2]OC(C)=O + [CH2]CCCc1ccccc1 | 379.6 |
| acetamido | CC(=O)NCCCCOC(C)=O | [CH2]CCNC(C)=O + [CH2]OC(C)=O | 383.3 |

Deprotonation enthalpy

| substituent | molecule | product | deprotonation enthalpy (kJ/mol) |
| --- | --- | --- | --- |
| carbamoyl | CN(C)CNCC(N)=O | CN(C)CN[CH-]C(N)=O | 1568.5 |
| carboxy | CN(C)CNCC(=O)O | CN(C)CN[CH-]C(=O)O | 1535.7 |
| acetyl | CC(=O)CNCN(C)C | CC(=O)[CH-]NCN(C)C | 1522.3 |
| nitro | CN(C)CNC[N+](=O)[O-] | CN(C)CN[CH-][N+](=O)[O-] | 1482.8 |
| formyl | CN(C)CNCC=O | CN(C)CN[CH-]C=O | 1510.5 |
| methylsulfonyl | CN(C)CNCS(C)(=O)=O | CN(C)CN[CH-]S(C)(=O)=O | 1540.8 |
| methoxycarbonyl | COC(=O)CNCN(C)C | COC(=O)[CH-]NCN(C)C | 1547.5 |
| cyano | CN(C)CNCC#N | CN(C)CN[CH-]C#N | 1553.5 |